Relaxed molecules, calculated positions (Å). Atoms in the order of the SMILES, hydrogens last

## O=C(Cc1ccc(Cl)cc1)OCCCl

O1: at (2.325, 0.090, 1.029)
C2: at (1.742, 0.618, 0.118)
C3: at (1.493, -0.005, -1.232)
C4: at (0.200, -0.782, -1.170)
C5: at (-1.023, -0.130, -1.314)
C6: at (-2.219, -0.829, -1.207)
C7: at (-2.184, -2.192, -0.952)
Cl8: at (-3.669, -3.073, -0.822)
C9: at (-0.979, -2.862, -0.797)
C10: at (0.210, -2.149, -0.904)
O11: at (1.165, 1.834, 0.197)
C12: at (1.176, 2.432, 1.497)
C13: at (0.090, 1.858, 2.371)
Cl14: at (-1.529, 2.221, 1.715)
H15: at (1.433, 0.776, -1.988)
H16: at (2.326, -0.667, -1.455)
H17: at (-1.045, 0.936, -1.499)
H18: at (-3.168, -0.324, -1.317)
H19: at (-0.974, -3.923, -0.593)
H20: at (1.152, -2.663, -0.775)
H21: at (1.021, 3.492, 1.326)
H22: at (2.143, 2.261, 1.968)
H23: at (0.178, 0.779, 2.444)
H24: at (0.140, 2.296, 3.364)

Bonds of each atom but hydrogen, with their lengths:
O1: C2 1.204
C2: O1 1.204, C3 1.508, O11 1.348
C3: C2 1.508, C4 1.510, H15 1.089, H16 1.087
C4: C3 1.510, C5 1.393, C10 1.393
C5: C4 1.393, C6 1.389, H17 1.082
C6: C5 1.389, C7 1.387, H18 1.081
C7: C6 1.387, Cl8 1.732, C9 1.387
Cl8: C7 1.732
C9: C7 1.387, C10 1.391, H19 1.080
C10: C4 1.393, C9 1.391, H20 1.081
O11: C2 1.348, C12 1.431
C12: O11 1.431, C13 1.508, H21 1.085, H22 1.089
C13: C12 1.508, Cl14 1.784, H23 1.085, H24 1.086
Cl14: C13 1.784

Double bond: O1=C2
Aromatic bonds: C4:C5, C4:C10, C5:C6, C6:C7, C7:C9, C9:C10

## C/N=C(\C=O)CCl

C1: at (-1.721, 1.048, -0.309)
N2: at (-0.765, 0.064, -0.792)
C3: at (0.238, -0.285, -0.092)
C4: at (0.602, 0.208, 1.283)
O5: at (0.156, 1.211, 1.786)
C6: at (1.164, -1.321, -0.656)
Cl7: at (2.813, -0.635, -0.793)
H8: at (-1.299, 2.047, -0.420)
H9: at (-2.615, 0.974, -0.921)
H10: at (-1.976, 0.918, 0.742)
H11: at (1.323, -0.428, 1.825)
H12: at (1.247, -2.190, -0.007)
H13: at (0.834, -1.614, -1.645)

Bonds of each atom but hydrogen, with their lengths:
C1: N2 1.454, H8 1.090, H9 1.086, H10 1.089
N2: C1 1.454, C3 1.272
C3: N2 1.272, C4 1.505, C6 1.500
C4: C3 1.505, O5 1.207, H11 1.104
O5: C4 1.207
C6: C3 1.500, Cl7 1.791, H12 1.088, H13 1.083
Cl7: C6 1.791

Double bonds: N2=C3, C4=O5

## NC(=O)/C=C/C=N/Br

N1: at (1.821, -1.775, 1.167)
C2: at (0.756, -0.941, 1.296)
O3: at (0.194, -0.751, 2.356)
C4: at (0.334, -0.277, 0.031)
C5: at (-0.705, 0.567, 0.026)
C6: at (-1.140, 1.228, -1.193)
N7: at (-2.139, 2.026, -1.121)
Br8: at (-2.582, 2.806, -2.777)
H9: at (2.275, -1.928, 0.288)
H10: at (2.151, -2.256, 1.983)
H11: at (0.878, -0.489, -0.882)
H12: at (-1.240, 0.770, 0.944)
H13: at (-0.604, 1.022, -2.118)

Bonds of each atom but hydrogen, with their lengths:
N1: C2 1.359, H9 1.001, H10 1.003
C2: N1 1.359, O3 1.215, C4 1.490
O3: C2 1.215
C4: C2 1.490, C5 1.339, H11 1.084
C5: C4 1.339, C6 1.453, H12 1.082
C6: C5 1.453, N7 1.281, H13 1.089
N7: C6 1.281, Br8 1.883
Br8: N7 1.883

Double bonds: C2=O3, C4=C5, C6=N7

## NC(=O)/C=C\[C@@H](O)c1ccncc1

N1: at (-4.363, 0.226, -0.231)
C2: at (-3.101, 0.167, 0.258)
O3: at (-2.761, 0.832, 1.229)
C4: at (-2.201, -0.768, -0.458)
C5: at (-0.866, -0.741, -0.358)
C6: at (-0.066, 0.233, 0.487)
O7: at (-0.233, -0.030, 1.862)
C8: at (1.397, 0.162, 0.139)
C9: at (2.362, -0.169, 1.080)
C10: at (3.694, -0.225, 0.679)
N11: at (4.114, 0.024, -0.562)
C12: at (3.175, 0.345, -1.458)
C13: at (1.822, 0.425, -1.161)
H14: at (-5.001, 0.882, 0.183)
H15: at (-4.618, -0.234, -1.083)
H16: at (-2.668, -1.513, -1.089)
H17: at (-0.303, -1.480, -0.915)
H18: at (-0.420, 1.245, 0.261)
H19: at (-1.147, 0.232, 2.044)
H20: at (2.078, -0.376, 2.099)
H21: at (4.462, -0.483, 1.396)
H22: at (3.526, 0.551, -2.461)
H23: at (1.116, 0.694, -1.936)

Bonds of each atom but hydrogen, with their lengths:
N1: C2 1.355, H14 1.004, H15 1.001
C2: N1 1.355, O3 1.225, C4 1.482
O3: C2 1.225
C4: C2 1.482, C5 1.339, H16 1.082
C5: C4 1.339, C6 1.517, H17 1.083
C6: C5 1.517, O7 1.410, C8 1.505, H18 1.096
O7: C6 1.410, H19 0.968
C8: C6 1.505, C9 1.388, C13 1.393
C9: C8 1.388, C10 1.392, H20 1.078
C10: C9 1.392, N11 1.334, H21 1.082
N11: C10 1.334, C12 1.337
C12: N11 1.337, C13 1.388, H22 1.082
C13: C8 1.393, C12 1.388, H23 1.082

Double bonds: C2=O3, C4=C5
Aromatic bonds: C8:C9, C8:C13, C9:C10, C10:N11, N11:C12, C12:C13